Conformers (calculated, gas phase, atoms numbered as in the SMILES, hydrogens last, ±0.1 kcal/mol):

N#C[C@@](N)(CCF)Oc1ccccc1:

conformer  shape                                                                                        ΔE (kcal/mol)
1          C2-C3-N4-H15 -66°; C2-C3-C5-C6 -70°; C3-C5-C6-F7 -82°; C2-C3-O8-C9 67°; C3-O8-C9-C10 -88°    0.00
2          C2-C3-N4-H15 178°; C2-C3-C5-C6 -58°; C3-C5-C6-F7 -179°; C2-C3-O8-C9 78°; C3-O8-C9-C10 142°   0.61
3          C2-C3-N4-H15 -57°; C2-C3-C5-C6 69°; C3-C5-C6-F7 -66°; C2-C3-O8-C9 63°; C3-O8-C9-C10 96°      0.63
4          C2-C3-N4-H15 -173°; C2-C3-C5-C6 -153°; C3-C5-C6-F7 -53°; C2-C3-O8-C9 76°; C3-O8-C9-C10 100°  0.90
5          C2-C3-N4-H15 68°; C2-C3-C5-C6 -55°; C3-C5-C6-F7 -65°; C2-C3-O8-C9 54°; C3-O8-C9-C10 -171°    1.98

C#CNCC/C(=C\[C@@H]1CCC[C@H]1CO)c1conn1:

conformer  shape                                                                                                                             ΔE (kcal/mol)
1          C2-N3-C4-C5 -87°; N3-C4-C5-C6 58°; C4-C5-C6-C7 -107°; C6-C7-C8-C9 -141°; C11-C12-C13-O14 -178°; hydrogen bond N3-H···O14 1.97 Å   0.00
2          C2-N3-C4-C5 169°; N3-C4-C5-C6 -49°; C4-C5-C6-C7 -71°; C6-C7-C8-C9 -119°; C11-C12-C13-O14 57°                                      0.44
3          C2-N3-C4-C5 171°; N3-C4-C5-C6 160°; C4-C5-C6-C7 -104°; C6-C7-C8-C9 -167°; C11-C12-C13-O14 -175°; hydrogen bond N3-H···O14 2.19 Å  1.88
4          C2-N3-C4-C5 174°; N3-C4-C5-C6 58°; C4-C5-C6-C7 -105°; C6-C7-C8-C9 -124°; C11-C12-C13-O14 62°                                      2.76
5          C2-N3-C4-C5 168°; N3-C4-C5-C6 60°; C4-C5-C6-C7 85°; C6-C7-C8-C9 -139°; C11-C12-C13-O14 177°                                       4.46

O=C(N[C@@H]1CS[C@H](C(=O)Oc2ccn[nH]2)C1)N[C@@H]1CS1:

conformer  shape                                                                                                                          ΔE (kcal/mol)
1          O1-C2-N3-C4 4°; C2-N3-C4-C5 59°; S6-C7-C8-O9 116°; C7-C8-O10-C11 -167°; C8-O10-C11-C12 -34°; hydrogen bond N15-H···O1 2.03 Å   0.00
2          O1-C2-N3-C4 4°; C2-N3-C4-C5 59°; S6-C7-C8-O9 112°; C7-C8-O10-C11 -170°; C8-O10-C11-C12 -28°; hydrogen bond N15-H···O1 2.06 Å   0.73
3          O1-C2-N3-C4 8°; C2-N3-C4-C5 -163°; S6-C7-C8-O9 -102°; C7-C8-O10-C11 -175°; C8-O10-C11-C12 -9°                                  1.62
4          O1-C2-N3-C4 -5°; C2-N3-C4-C5 64°; S6-C7-C8-O9 115°; C7-C8-O10-C11 -167°; C8-O10-C11-C12 -32°; hydrogen bond N15-H···O1 2.03 Å  2.40

CCC[C@@H](C)OC(=O)CS:

conformer  shape                                                                                      ΔE (kcal/mol)
1          C1-C2-C3-C4 -180°; C2-C3-C4-C5 175°; C3-C4-O6-C7 151°; C4-O6-C7-O8 2°; O6-C7-C9-S10 65°    0.00
2          C1-C2-C3-C4 -178°; C2-C3-C4-C5 176°; C3-C4-O6-C7 152°; C4-O6-C7-O8 1°; O6-C7-C9-S10 -158°  0.14
3          C1-C2-C3-C4 -59°; C2-C3-C4-C5 -179°; C3-C4-O6-C7 150°; C4-O6-C7-O8 1°; O6-C7-C9-S10 67°    0.17
4          C1-C2-C3-C4 -59°; C2-C3-C4-C5 -178°; C3-C4-O6-C7 156°; C4-O6-C7-O8 -5°; O6-C7-C9-S10 -74°  0.29
5          C1-C2-C3-C4 -59°; C2-C3-C4-C5 -179°; C3-C4-O6-C7 154°; C4-O6-C7-O8 -2°; O6-C7-C9-S10 149°  0.33